Calculated deprotonation enthalpies (isolated molecules, 298.15 K, machine-learned potential, ±0.02 eV)

**COc1noc(CO)n1**

ion formed	atom	deprotonation enthalpy (eV)
COc1noc(C[O-])n1	O	15.744

**COc1nsnc1NN**

ion formed	atom	deprotonation enthalpy (eV)
COc1nsnc1[N-]N	N	15.314
COc1nsnc1N[NH-]	N	16.219

**COc1oc(O)nc1N**

ion formed	atom	deprotonation enthalpy (eV)
COc1oc([O-])nc1N	O	14.495
COc1oc(O)nc1[NH-]	N	15.861

**CP(C)C1CC(C=O)S1**

ion formed	atom	deprotonation enthalpy (eV)
CP(C)C1C[C-](C=O)S1	C	15.457